Tautomeric equilibria (computed, isolated molecules, 298.15 K, ±2 kJ/mol)

{"tautomer_a": "C=C(O)OC(=O)C(O)CO", "tautomer_b": "CC(=O)OC(O)C(=O)CO", "delta_h_a_to_b_kj_per_mol": -59.4, "delta_g_a_to_b_kj_per_mol": -61.0, "b_at_equilibrium": ">99"}
{"tautomer_a": "C=C(O)OC(O)=C(O)CO", "tautomer_b": "CC(=O)OC(O)C(=O)CO", "delta_h_a_to_b_kj_per_mol": -161.2, "delta_g_a_to_b_kj_per_mol": -160.4, "b_at_equilibrium": ">99"}
{"tautomer_a": "CC(=O)OC(=O)C(O)CO", "tautomer_b": "CC(=O)OC(O)C(=O)CO", "delta_h_a_to_b_kj_per_mol": 16.9, "delta_g_a_to_b_kj_per_mol": 19.2, "b_at_equilibrium": "<1"}
{"tautomer_a": "C=C(O)OC(O)C(O)=CO", "tautomer_b": "CC(=O)OC(O)C(=O)CO", "delta_h_a_to_b_kj_per_mol": -141.1, "delta_g_a_to_b_kj_per_mol": -141.3, "b_at_equilibrium": ">99"}
{"tautomer_a": "N=C(O)c1ccc(C2CC2)cc1", "tautomer_b": "NC(=O)c1ccc(C2CC2)cc1", "delta_h_a_to_b_kj_per_mol": -47.0, "delta_g_a_to_b_kj_per_mol": -48.0, "b_at_equilibrium": ">99"}
{"tautomer_a": "NC(O)=c1ccc(=C2CC2)cc1", "tautomer_b": "NC(=O)c1ccc(C2CC2)cc1", "delta_h_a_to_b_kj_per_mol": -203.0, "delta_g_a_to_b_kj_per_mol": -200.0, "b_at_equilibrium": ">99"}
{"tautomer_a": "N=C(O)C1C=CC(=C2CC2)C=C1", "tautomer_b": "NC(=O)c1ccc(C2CC2)cc1", "delta_h_a_to_b_kj_per_mol": -205.2, "delta_g_a_to_b_kj_per_mol": -203.7, "b_at_equilibrium": ">99"}
{"tautomer_a": "NC(=O)C1C=CC(=C2CC2)C=C1", "tautomer_b": "NC(=O)c1ccc(C2CC2)cc1", "delta_h_a_to_b_kj_per_mol": -155.9, "delta_g_a_to_b_kj_per_mol": -152.8, "b_at_equilibrium": ">99"}
{"tautomer_a": "N#Cc1nc2c([nH]1)=CC(=O)CC=2", "tautomer_b": "N#Cc1nc2ccc(O)cc2[nH]1", "delta_h_a_to_b_kj_per_mol": -96.0, "delta_g_a_to_b_kj_per_mol": -92.2, "b_at_equilibrium": ">99"}
{"tautomer_a": "N#Cc1nc2c([nH]1)C=CC(=O)C2", "tautomer_b": "N#Cc1nc2ccc(O)cc2[nH]1", "delta_h_a_to_b_kj_per_mol": -52.8, "delta_g_a_to_b_kj_per_mol": -50.5, "b_at_equilibrium": ">99"}
{"tautomer_a": "N#Cc1nc2c([nH]1)=CCC(=O)C=2", "tautomer_b": "N#Cc1nc2ccc(O)cc2[nH]1", "delta_h_a_to_b_kj_per_mol": -105.8, "delta_g_a_to_b_kj_per_mol": -101.2, "b_at_equilibrium": ">99"}
{"tautomer_a": "N#CC1=NC2=CCC(O)=CC2=N1", "tautomer_b": "N#Cc1nc2ccc(O)cc2[nH]1", "delta_h_a_to_b_kj_per_mol": -111.5, "delta_g_a_to_b_kj_per_mol": -110.6, "b_at_equilibrium": ">99"}